Computed conformers (gas phase, atoms numbered as in the SMILES, hydrogens last, from a machine-learned potential, ±0.4 kJ/mol)

C=CC/C=N/C(=O)CC(=O)OC

conformer: shape, energy above the lowest (kJ/mol)
1: C1-C2-C3-C4 116°; C2-C3-C4-N5 116°; C4-N5-C6-O7 66°; N5-C6-C8-C9 70°; C6-C8-C9-O10 13°, 0.00
2: C1-C2-C3-C4 121°; C2-C3-C4-N5 -119°; C4-N5-C6-O7 70°; N5-C6-C8-C9 70°; C6-C8-C9-O10 15°, 0.95
3: C1-C2-C3-C4 120°; C2-C3-C4-N5 -119°; C4-N5-C6-O7 69°; N5-C6-C8-C9 68°; C6-C8-C9-O10 18°, 0.99
4: C1-C2-C3-C4 -12°; C2-C3-C4-N5 118°; C4-N5-C6-O7 -49°; N5-C6-C8-C9 -49°; C6-C8-C9-O10 137°, 3.22
5: C1-C2-C3-C4 113°; C2-C3-C4-N5 116°; C4-N5-C6-O7 -49°; N5-C6-C8-C9 -175°; C6-C8-C9-O10 93°, 3.99

C=CC/C=N\C(=O)CC(=O)OC

1: C1-C2-C3-C4 109°; C2-C3-C4-N5 126°; C4-N5-C6-O7 67°; N5-C6-C8-C9 66°; C6-C8-C9-O10 16°, 0.00
2: C1-C2-C3-C4 111°; C2-C3-C4-N5 124°; C4-N5-C6-O7 66°; N5-C6-C8-C9 72°; C6-C8-C9-O10 5°, 0.15
3: C1-C2-C3-C4 111°; C2-C3-C4-N5 104°; C4-N5-C6-O7 -65°; N5-C6-C8-C9 -65°; C6-C8-C9-O10 -18°, 0.71
4: C1-C2-C3-C4 -113°; C2-C3-C4-N5 128°; C4-N5-C6-O7 -69°; N5-C6-C8-C9 -66°; C6-C8-C9-O10 -11°, 3.67
5: C1-C2-C3-C4 -18°; C2-C3-C4-N5 104°; C4-N5-C6-O7 81°; N5-C6-C8-C9 -33°; C6-C8-C9-O10 101°, 6.35

C=CC/C=N/C(=O)CC(C)C

1: C1-C2-C3-C4 -112°; C2-C3-C4-N5 -114°; C4-N5-C6-O7 51°; N5-C6-C8-C9 170°; C6-C8-C9-C10 -68°, 0.00
2: C1-C2-C3-C4 -113°; C2-C3-C4-N5 -112°; C4-N5-C6-O7 51°; N5-C6-C8-C9 57°; C6-C8-C9-C10 -178°, 0.19
3: C1-C2-C3-C4 116°; C2-C3-C4-N5 120°; C4-N5-C6-O7 53°; N5-C6-C8-C9 169°; C6-C8-C9-C10 170°, 0.21
4: C1-C2-C3-C4 15°; C2-C3-C4-N5 -121°; C4-N5-C6-O7 47°; N5-C6-C8-C9 169°; C6-C8-C9-C10 168°, 1.83
5: C1-C2-C3-C4 113°; C2-C3-C4-N5 113°; C4-N5-C6-O7 -49°; N5-C6-C8-C9 73°; C6-C8-C9-C10 -176°, 2.00

C=CC/C=N\C(=O)CC(C)C

1: C1-C2-C3-C4 -119°; C2-C3-C4-N5 111°; C4-N5-C6-O7 76°; N5-C6-C8-C9 171°; C6-C8-C9-C10 -68°, 0.00
2: C1-C2-C3-C4 107°; C2-C3-C4-N5 105°; C4-N5-C6-O7 -55°; N5-C6-C8-C9 -51°; C6-C8-C9-C10 173°, 1.39
3: C1-C2-C3-C4 102°; C2-C3-C4-N5 -116°; C4-N5-C6-O7 70°; N5-C6-C8-C9 167°; C6-C8-C9-C10 170°, 2.59
4: C1-C2-C3-C4 111°; C2-C3-C4-N5 120°; C4-N5-C6-O7 60°; N5-C6-C8-C9 61°; C6-C8-C9-C10 65°, 2.95
5: C1-C2-C3-C4 117°; C2-C3-C4-N5 -95°; C4-N5-C6-O7 -75°; N5-C6-C8-C9 70°; C6-C8-C9-C10 -177°, 3.88

C=CC/C=N/C(=O)CC(N)=O

1: C1-C2-C3-C4 114°; C2-C3-C4-N5 112°; C4-N5-C6-O7 -55°; N5-C6-C8-C9 -161°; C6-C8-C9-N10 -31°; hydrogen bond N10-H···O7 1.98 Å, 0.00
2: C1-C2-C3-C4 118°; C2-C3-C4-N5 -123°; C4-N5-C6-O7 53°; N5-C6-C8-C9 162°; C6-C8-C9-N10 29°; hydrogen bond N10-H···O7 1.98 Å, 1.25
3: C1-C2-C3-C4 -15°; C2-C3-C4-N5 118°; C4-N5-C6-O7 -56°; N5-C6-C8-C9 -161°; C6-C8-C9-N10 -30°; hydrogen bond N10-H···O7 1.98 Å, 1.76
4: C1-C2-C3-C4 117°; C2-C3-C4-N5 -128°; C4-N5-C6-O7 -55°; N5-C6-C8-C9 -161°; C6-C8-C9-N10 -31°; hydrogen bond N10-H···O7 1.98 Å, 1.79
5: C1-C2-C3-C4 114°; C2-C3-C4-N5 113°; C4-N5-C6-O7 -43°; N5-C6-C8-C9 71°; C6-C8-C9-N10 -41°; hydrogen bond N10-H···N5 2.13 Å, 4.44

C=CC/C=N\C(=O)CCN

1: C1-C2-C3-C4 113°; C2-C3-C4-N5 -108°; C4-N5-C6-O7 -86°; N5-C6-C8-C9 -169°; C6-C8-C9-N10 61°, 0.00
2: C1-C2-C3-C4 113°; C2-C3-C4-N5 96°; C4-N5-C6-O7 -78°; N5-C6-C8-C9 -172°; C6-C8-C9-N10 62°, 0.69
3: C1-C2-C3-C4 108°; C2-C3-C4-N5 98°; C4-N5-C6-O7 77°; N5-C6-C8-C9 162°; C6-C8-C9-N10 -60°, 4.10
4: C1-C2-C3-C4 107°; C2-C3-C4-N5 127°; C4-N5-C6-O7 64°; N5-C6-C8-C9 51°; C6-C8-C9-N10 57°, 5.12